Calculated acidities of NC(=O)c1cccc(C(=O)OCC=O)c1 (gas phase, 298.15 K, ±0.6 kcal/mol):

ion formed	atom	deprotonation enthalpy (kcal/mol)
[NH-]C(=O)c1cccc(C(=O)OCC=O)c1	N	346.4
NC(=O)c1cccc(C(=O)O[CH-]C=O)c1	C	347.4